## Bond dissociation enthalpies, computed (gas phase, 298.15 K, ±0.6 kcal/mol)

### CC(=O)Nc1ccc2cc(NC(C)=O)oc2c1

bond	radicals formed	bond dissociation enthalpy (kcal/mol)
C-C	[CH3] + CC(=O)Nc1cc2ccc(N[C]=O)cc2o1	87.9
C-N	C[C]=O + CC(=O)Nc1cc2ccc([NH])cc2o1	80.4
C-N	CC([NH])=O + CC(=O)Nc1cc2cc[c]cc2o1	110.0
C-N	CC(=O)Nc1ccc2c[c]oc2c1 + CC([NH])=O	118.8
C-N	CC(=O)Nc1ccc2cc([NH])oc2c1 + C[C]=O	71.1
C-C	CC(=O)Nc1ccc2cc(N[C]=O)oc2c1 + [CH3]	89.6
C-H	[CH2]C(=O)Nc1ccc2cc(NC(C)=O)oc2c1 + [H]	97.7
N-H	CC(=O)[N]c1ccc2cc(NC(C)=O)oc2c1 + [H]	92.7
C-H	CC(=O)Nc1[c]cc2cc(NC(C)=O)oc2c1 + [H]	113.4
C-H	CC(=O)Nc1c[c]c2cc(NC(C)=O)oc2c1 + [H]	113.7
C-H	CC(=O)Nc1ccc2[c]c(NC(C)=O)oc2c1 + [H]	121.7
N-H	CC(=O)[N]c1cc2ccc(NC(C)=O)cc2o1 + [H]	85.4
C-H	[CH2]C(=O)Nc1cc2ccc(NC(C)=O)cc2o1 + [H]	97.5
C-H	CC(=O)Nc1[c]c2oc(NC(C)=O)cc2cc1 + [H]	115.4

### CC(=O)Nc1ccc2cc(S)oc2c1

bond	radicals formed	bond dissociation enthalpy (kcal/mol)
C-C	[CH3] + O=[C]Nc1ccc2cc(S)oc2c1	88.0
C-N	C[C]=O + [NH]c1ccc2cc(S)oc2c1	81.2
C-N	CC([NH])=O + Sc1cc2cc[c]cc2o1	109.9
C-S	CC(=O)Nc1ccc2c[c]oc2c1 + [SH]	94.8
C-H	[CH2]C(=O)Nc1ccc2cc(S)oc2c1 + [H]	97.8
N-H	CC(=O)[N]c1ccc2cc(S)oc2c1 + [H]	93.9
C-H	CC(=O)Nc1[c]cc2cc(S)oc2c1 + [H]	113.5
C-H	CC(=O)Nc1c[c]c2cc(S)oc2c1 + [H]	113.7
C-H	CC(=O)Nc1ccc2[c]c(S)oc2c1 + [H]	120.5
S-H	CC(=O)Nc1ccc2cc([S])oc2c1 + [H]	72.3
C-H	CC(=O)Nc1[c]c2oc(S)cc2cc1 + [H]	116.4

### CC(=O)Nc1ccc2cc([N+](=O)[O-])oc2c1

bond	radicals formed	bond dissociation enthalpy (kcal/mol)
C-C	[CH3] + O=[C]Nc1ccc2cc([N+](=O)[O-])oc2c1	88.7
C-N	C[C]=O + [NH]c1ccc2cc([N+](=O)[O-])oc2c1	82.3
C-N	CC([NH])=O + O=[N+]([O-])c1cc2cc[c]cc2o1	110.4
C-H	[CH2]C(=O)Nc1ccc2cc([N+](=O)[O-])oc2c1 + [H]	97.9
N-H	CC(=O)[N]c1ccc2cc([N+](=O)[O-])oc2c1 + [H]	95.9
C-H	CC(=O)Nc1[c]cc2cc([N+](=O)[O-])oc2c1 + [H]	113.7
C-H	CC(=O)Nc1c[c]c2cc([N+](=O)[O-])oc2c1 + [H]	114.2
C-H	CC(=O)Nc1ccc2[c]c([N+](=O)[O-])oc2c1 + [H]	122.0
C-H	CC(=O)Nc1[c]c2oc([N+](=O)[O-])cc2cc1 + [H]	116.0
C-N	CC(=O)Nc1ccc2c[c]oc2c1 + O=[N+][O-]	75.1